## Reaction thermochemistry (calculated, gas phase, 298.15 K, ±0.6 kcal/mol)

reaction	type	reaction enthalpy (kcal/mol)	Gibbs energy of reaction (kcal/mol)
C#CC=Cc1nncs1 + hydrogen, [H][H] = C=CC=Cc1nncs1	hydrogenation of the C#C bond to C=C	-42.8	-34.3
C#CC=Cc1nncs1 + hydrogen, [H][H] = C#CCCc1nncs1	hydrogenation of the C=C bond	-24.4	-16.1
C#CC=Cc1nncs1 + 1,3-butadiene, C=CC=C = C#CC1CC=CCC1c1nncs1	Diels-Alder reaction with 1,3-butadiene	-35.5	-21.0
C#CC=Cc1nncs1 + nitric acid, O[N+](=O)[O-] = C#CC=Cc1nnc([N+](=O)[O-])s1 + water, O	nitration of the aromatic ring with nitric acid	-18.9	-18.2